Proton affinities (calculated, gas phase, 298.15 K, ±0.5 kcal/mol)

FC(F)(F)c1nnc2ncoc2n1:

ion formed: atom | proton affinity (kcal/mol)
FC(F)(F)c1nc2ocnc2n[nH+]1: N | 200.3
FC(F)(F)c1n[nH+]c2ncoc2n1: N | 196.1
FC(F)(F)c1nnc2[nH+]coc2n1: N | 186.7
FC(F)(F)c1nnc2ncoc2[nH+]1: N | 183.6

CS(=O)(=O)c1nc2ccc(CO)cc2[nH]1:

CS(=O)(=O)c1[nH]c2cc(CO)ccc2[nH+]1: N | 221.9
CS(=O)(=[OH+])c1nc2ccc(CO)cc2[nH]1: O | 197.7
CS(=O)(=O)c1nc2ccc(C[OH2+])cc2[nH]1: O | 189.9

C=Cc1c(CC)cccc1CO:

C=Cc1c(CC)cccc1C[OH2+]: O | 199.7

CC(=O)C(N)C(=O)NCC(=O)O:

CC(=O)C([NH3+])C(=O)NCC(=O)O: N | 221.1
CC(=O)C(N)C(=[OH+])NCC(=O)O: O | 214.3

CC(CCC=O)[N+](=O)[O-]:

CC(CCC=[OH+])[N+](=O)[O-]: O | 196.3

CC(=O)C1CCC=C1[Si](C)(C)C:

CC(=[OH+])C1CCC=C1[Si](C)(C)C: O | 209.6